## Calculated geometry (gas phase, Å, at the energy minimum)

13
C5H5NO2
O 1.640 0.288 1.384
C 1.448 0.337 0.058
O 1.853 1.217 -0.655
C -0.645 -0.975 -0.101
C -1.940 0.944 1.178
C -0.132 -0.695 -1.479
C -1.355 0.067 0.594
H -2.459 1.716 1.689
H 2.114 1.096 1.612
H -0.299 0.300 -1.868
H -0.924 -1.985 0.159
N 0.790 -0.812 -0.374
H -0.091 -1.499 -2.197
SMILES: C#C[C@H]1CN1C(=O)O

38
C11H22N2OS2
H 3.680 -0.924 -1.913
C 3.423 -0.181 0.104
C 3.905 1.193 -0.334
H -0.330 1.032 -1.974
H 0.268 1.886 -0.527
H -0.032 -3.272 -1.832
C 0.765 -0.764 -0.122
H -1.383 -2.392 -1.069
H -1.901 2.287 2.895
H -1.482 2.933 1.311
H -1.472 1.650 -0.802
H -3.331 -0.656 -0.666
H 4.094 1.835 0.525
H 1.561 0.295 -1.822
C -3.141 1.536 1.291
C 1.579 -0.715 -1.417
H -2.925 -1.675 0.726
C -3.337 -0.713 0.423
H -4.359 -0.617 0.771
H 3.065 -2.124 -0.767
H -2.970 3.465 2.111
H 4.832 1.099 -0.904
C -1.123 0.092 1.127
C -2.312 2.620 1.943
N -0.505 -0.074 -0.192
H 1.146 -1.381 -2.165
C -0.575 -3.100 -0.905
N -2.536 0.340 1.019
H -0.984 -4.046 -0.557
H 4.191 -0.665 0.705
S 0.513 -2.500 0.405
S 1.930 -0.061 1.156
C -0.492 1.193 -0.912
H -0.653 0.910 1.678
H 3.162 1.687 -0.960
C 3.012 -1.078 -1.065
H -0.960 -0.834 1.676
O -4.323 1.717 1.041
SMILES: CS[C@]1(N(C)CN(C)C(C)=O)CC[C@@H](C)S1